## Bonds broken and formed, computed (isolated molecules, 298.15 K, bond dissociation enthalpies in kcal/mol, ±0.5 kcal/mol)

CCCC(C)(C)N + S → CCS + CC(C)(C)N
Broken: C-C in CCCC(C)(C)N 87.7, S-H in S 90.9
Formed: C-S in CCS 74.3, C-H in CC(C)(C)N 101.7
ΔH = 178.6 - 176.0 = 2.6 kcal/mol

CCCC(C)(C)N(C)C + [H][H] → CN(C)C(C)(C)C + CC
Broken: C-C in CCCC(C)(C)N(C)C 87.9, H-H in [H][H] 104.1
Formed: C-H in CN(C)C(C)(C)C 101.3, C-H in CC 101.0
ΔH = 192.0 - 202.3 = -10.3 kcal/mol

CCCC(C)(C)[N+](=O)[O-] + [H][H] → C + CCCC(C)[N+](=O)[O-]
Broken: C-C in CCCC(C)(C)[N+](=O)[O-] 84.4, H-H in [H][H] 104.1
Formed: C-H in C 104.7, C-H in CCCC(C)[N+](=O)[O-] 93.9
ΔH = 188.5 - 198.6 = -10.1 kcal/mol

CN(C)C(C)(C)CC=O + C → CC=O + CN(C)C(C)(C)C
Broken: C-C in CN(C)C(C)(C)CC=O 83.5, C-H in C 104.7
Formed: C-C in CC=O 84.4, C-H in CN(C)C(C)(C)C 101.3
ΔH = 188.2 - 185.7 = 2.5 kcal/mol